**Conformers of COC(=O)C/C(=N/O)c1ccc(OC)cc1, computed (gas phase, atoms numbered as in the SMILES, hydrogens last, machine-learned potential, ±0.1 kcal/mol)**

{"conformer": "1", "shape": "C1-O2-C3-O4 -1°; O2-C3-C5-C6 -48°; C3-C5-C6-N7 129°; C6-N7-O8-H22 -177°; C5-C6-C9-C10 145°", "energy_above_the_lowest_kcal_per_mol": 0.00}
{"conformer": "2", "shape": "C1-O2-C3-O4 2°; O2-C3-C5-C6 49°; C3-C5-C6-N7 -130°; C6-N7-O8-H22 176°; C5-C6-C9-C10 28°", "energy_above_the_lowest_kcal_per_mol": 0.14}
{"conformer": "3", "shape": "C1-O2-C3-O4 -1°; O2-C3-C5-C6 158°; C3-C5-C6-N7 117°; C6-N7-O8-H22 -178°; C5-C6-C9-C10 -44°", "energy_above_the_lowest_kcal_per_mol": 0.56}
{"conformer": "4", "shape": "C1-O2-C3-O4 1°; O2-C3-C5-C6 -155°; C3-C5-C6-N7 -114°; C6-N7-O8-H22 178°; C5-C6-C9-C10 49°", "energy_above_the_lowest_kcal_per_mol": 0.62}